## Computed bonds broken and formed (gas phase, 298.15 K, bond dissociation enthalpies in kJ/mol, ±2 kJ/mol)

COC(C)=NCC1CC1 + Cl -> ClCC1CC1 + COC(C)=N: ΔH -0.1 kJ/mol
  broken: C-N in COC(C)=NCC1CC1 323.9, Cl-H in Cl 431.1
  formed: C-Cl in ClCC1CC1 344.1, N-H in COC(C)=N 411.0

COCCC(=O)C=C[Si](C)(C)C + OO -> COCCC(=O)O + C[Si](C)(C)C=CO: ΔH -316.4 kJ/mol
  broken: C-C in COCCC(=O)C=C[Si](C)(C)C 387.9, O-O in OO 209.5
  formed: C-O in COCCC(=O)O 459.0, C-O in C[Si](C)(C)C=CO 454.8

O=C(O)c1cc(Cl)ccn1 + ClCl -> O=C(O)Cl + Clc1ccnc(Cl)c1: ΔH -69.9 kJ/mol
  broken: C-C in O=C(O)c1cc(Cl)ccn1 427.0, Cl-Cl in ClCl 242.0
  formed: C-Cl in O=C(O)Cl 352.0, C-Cl in Clc1ccnc(Cl)c1 386.9